Calculated positions (Å) and forces (kcal/mol/Å, ±0.2), one bond to hydrogen stretched or pressed. Atoms in the order of the SMILES, hydrogens last

molecule,bond,relaxed length (Å),length (Å),"force on H, away from its neighbour (kcal/mol/Å)",energy above the relaxed shape (kcal/mol)
N[C@H](O)/C=C/c1ccc(Cl)cc1,C7–H19,1.083,1.299,-95.9,12.7
OB(O)/C=C\CBr,C6–H12,1.084,0.954,150.9,8.6
FC(F)(F)/C=C\CCl,C7–H11,1.086,1.303,-91.3,12.2
CCCC([SiH3])(OC)OC,C1–H10,1.091,1.309,-90.3,12.2
C/C=C/C(=O)OCN,C2–H12,1.085,0.955,153.0,8.8
CC(=O)O[C@H](CS)CCl,C1–H12,1.084,1.192,-63.8,3.8

**N[C@H](O)/C=C/c1ccc(Cl)cc1**

atom x y z Fx Fy Fz
N1 0.303 -3.516 -1.567 -0.2 -0.2 0.0
C2 0.310 -2.969 -0.233 0.0 0.4 -0.2
O3 -0.795 -3.349 0.573 -0.3 0.0 -0.1
C4 0.472 -1.477 -0.329 -0.1 -0.3 0.1
C5 -0.193 -0.606 0.437 0.4 -0.5 -1.0
C6 -0.079 0.856 0.383 -3.0 -4.7 4.0
C7 -0.688 1.616 1.383 -43.8 -38.9 62.5
C8 -0.604 3.003 1.396 -2.6 -1.4 4.0
C9 0.100 3.641 0.385 0.1 -0.4 -0.5
Cl10 0.215 5.368 0.381 -0.2 -0.2 0.3
C11 0.708 2.914 -0.631 0.6 -0.1 -0.8
C12 0.614 1.531 -0.628 0.0 1.7 0.5
H13 -0.435 -3.104 -2.122 -0.2 0.1 -0.1
H14 0.151 -4.515 -1.532 0.1 0.2 0.0
H15 1.167 -3.397 0.288 0.2 -0.1 0.3
H16 -1.584 -2.951 0.192 0.2 -0.1 0.1
H17 1.191 -1.148 -1.068 0.2 0.1 -0.1
H18 -0.865 -0.997 1.192 0.1 0.5 0.1
H19 -1.346 1.012 2.326 48.8 44.4 -69.6
H20 -1.076 3.583 2.174 0.1 0.2 0.0
H21 1.244 3.431 -1.414 -0.3 -0.2 0.3
H22 1.081 0.976 -1.429 -0.1 -0.4 0.2

**OB(O)/C=C\CBr**

atom x y z Fx Fy Fz
O1 1.552 -2.186 0.471 0.1 -0.3 -0.4
B2 0.871 -1.016 0.619 -0.2 0.4 0.5
O3 1.556 -0.017 1.234 -0.1 -0.5 -0.3
C4 -0.614 -0.861 0.120 -0.2 0.2 -0.2
C5 -1.127 0.217 -0.490 2.3 -0.8 2.0
C6 -0.342 1.434 -0.831 49.8 -68.4 119.5
Br7 -0.520 2.776 0.598 0.0 0.0 0.2
H8 1.051 -2.851 0.000 0.1 0.1 0.3
H9 1.028 0.768 1.399 -0.2 0.3 0.0
H10 -1.298 -1.690 0.279 -0.1 -0.4 0.1
H11 -2.175 0.244 -0.765 -0.7 0.2 -0.4
H12 -0.664 1.872 -1.615 -51.6 70.6 -123.0
H13 0.723 1.250 -0.910 0.7 -1.2 1.7

**FC(F)(F)/C=C\CCl**

atom x y z Fx Fy Fz
F1 2.405 -1.242 0.857 0.2 -0.2 0.3
C2 1.498 -0.481 0.241 0.4 -0.4 -0.8
F3 1.840 0.797 0.452 -0.1 0.4 -0.1
F4 1.627 -0.699 -1.077 -0.2 0.1 0.3
C5 0.122 -0.794 0.741 0.5 -0.4 -0.1
C6 -0.986 -0.216 0.282 -4.4 0.0 -3.7
C7 -1.052 0.815 -0.792 -47.4 -24.1 -60.0
Cl8 -1.859 2.282 -0.159 0.7 -3.2 -1.7
H9 0.080 -1.541 1.520 0.0 0.6 -0.2
H10 -1.936 -0.505 0.714 0.5 0.4 0.0
H11 -1.780 0.399 -1.790 52.3 27.7 69.5
H12 -0.078 1.117 -1.156 -2.5 -0.9 -3.6

**CCCC([SiH3])(OC)OC**

atom x y z Fx Fy Fz
C1 -2.879 -1.392 0.706 -17.9 36.9 63.7
C2 -1.379 -1.298 0.466 -1.5 3.3 5.7
C3 -0.929 0.148 0.305 -0.1 0.4 -0.5
C4 0.560 0.307 0.025 0.2 0.3 0.1
Si5 1.644 -0.476 1.403 0.1 0.0 0.5
O6 0.971 1.667 0.071 -0.2 -0.3 -0.2
C7 0.247 2.552 -0.773 -0.1 0.0 0.1
O8 0.754 -0.237 -1.266 0.1 -0.2 -0.2
C9 2.103 -0.259 -1.693 -0.1 0.1 -0.2
H10 -3.220 -0.754 1.797 22.9 -44.0 -75.5
H11 -3.201 -2.427 0.810 -1.2 1.8 4.3
H12 -3.432 -0.952 -0.123 -1.4 2.8 3.5
H13 -0.852 -1.764 1.303 0.0 0.0 -0.3
H14 -1.104 -1.856 -0.428 -1.1 -0.6 -0.8
H15 -1.168 0.718 1.206 -0.1 -0.5 0.0
H16 -1.481 0.596 -0.526 0.1 0.0 0.3
H17 2.988 0.128 1.403 0.0 -0.2 -0.1
H18 0.980 -0.213 2.695 0.1 0.0 -0.2
H19 1.766 -1.936 1.212 -0.1 0.1 -0.2
H20 0.126 2.131 -1.771 0.1 0.0 -0.1
H21 0.834 3.464 -0.832 0.1 0.0 0.0
H22 -0.734 2.787 -0.358 -0.1 0.1 0.1
H23 2.097 -0.612 -2.720 0.1 0.0 -0.1
H24 2.701 -0.948 -1.088 0.0 0.0 0.1
H25 2.551 0.734 -1.648 0.0 -0.2 0.0

**C/C=C/C(=O)OCN**

atom x y z Fx Fy Fz
C1 1.820 1.296 -2.676 0.4 1.7 1.8
C2 0.939 0.348 -1.938 48.9 118.2 74.0
C3 0.567 0.496 -0.665 1.5 3.0 1.1
C4 -0.311 -0.504 -0.021 0.4 0.7 -0.1
O5 -0.753 -1.496 -0.550 0.0 -0.5 -0.7
O6 -0.567 -0.171 1.255 0.0 0.3 0.3
C7 -1.429 -1.105 1.966 -0.2 -0.1 0.2
N8 -1.656 -0.665 3.293 -0.1 0.2 -0.5
H9 2.126 2.129 -2.047 0.1 -0.2 -0.6
H10 1.305 1.693 -3.552 -0.1 0.0 -0.3
H11 2.712 0.785 -3.037 0.1 0.0 -0.1
H12 0.616 -0.420 -2.404 -51.1 -122.7 -75.7
H13 0.887 1.336 -0.065 -0.3 -0.3 0.3
H14 -0.942 -2.076 1.961 0.0 -0.2 0.1
H15 -2.365 -1.176 1.419 -0.2 0.0 0.0
H16 -0.795 -0.600 3.815 0.3 0.0 0.2
H17 -2.112 0.235 3.312 0.0 -0.2 0.1

**CC(=O)O[C@H](CS)CCl**

atom x y z Fx Fy Fz
C1 0.586 -2.650 0.853 -23.8 -52.2 -4.5
C2 -0.183 -1.663 0.029 -1.6 -2.2 -0.8
O3 -1.145 -1.910 -0.647 -0.4 0.6 -0.4
O4 0.354 -0.426 0.141 0.6 -0.7 0.6
C5 -0.280 0.612 -0.628 0.2 0.6 -0.4
C6 0.779 1.665 -0.888 -0.5 0.3 0.0
S7 1.434 2.478 0.591 0.2 0.1 0.2
C8 -1.486 1.101 0.151 -0.1 -0.1 0.9
Cl9 -2.355 2.342 -0.784 -0.1 0.1 -0.3
H10 0.582 -2.339 1.896 -0.9 -1.6 0.0
H11 1.621 -2.676 0.520 -0.2 -1.9 -0.5
H12 0.090 -3.728 0.743 26.5 57.7 5.8
H13 -0.613 0.191 -1.576 0.1 -0.2 -0.2
H14 0.344 2.463 -1.488 0.0 -0.2 0.1
H15 1.595 1.223 -1.453 0.2 -0.2 -0.2
H16 1.989 1.383 1.123 -0.1 0.0 0.0
H17 -2.176 0.282 0.321 0.2 0.1 0.0
H18 -1.178 1.552 1.089 -0.1 -0.2 -0.1